Computed conformers (gas phase, atoms numbered as in the SMILES, hydrogens last, ±0.4 kJ/mol)

CN(C)c1ccc2cc(Cl)cnc2c1/C=N/O:

conformer	shape	energy above the lowest (kJ/mol)
1	C1-N2-C4-C5 119°; C13-C14-C15-N16 179°; C15-N16-O17-H29 -179°	0.00
2	C1-N2-C4-C5 17°; C13-C14-C15-N16 -149°; C15-N16-O17-H29 -177°	1.36
3	C1-N2-C4-C5 -110°; C13-C14-C15-N16 50°; C15-N16-O17-H29 178°	4.68

CN(C)c1ccc2cc(Cl)cnc2c1/C=N\O:

conformer	shape	energy above the lowest (kJ/mol)
1	C1-N2-C4-C5 -149°; C13-C14-C15-N16 -128°; C15-N16-O17-H29 174°	0.00
2	C1-N2-C4-C5 114°; C13-C14-C15-N16 140°; C15-N16-O17-H29 28°	1.35
3	C1-N2-C4-C5 -22°; C13-C14-C15-N16 -69°; C15-N16-O17-H29 177°	2.91
4	C1-N2-C4-C5 -15°; C13-C14-C15-N16 -49°; C15-N16-O17-H29 37°; hydrogen bond O17-H···N12 1.75 Å	3.75